# Bond lengths and angles (calculated, gas phase, atoms numbered as in the SMILES, hydrogens last)

## C=CCOC(=O)NCC#N

| bond | length (Å) |
| --- | --- |
| C1=C2 | 1.331 |
| C2-C3 | 1.492 |
| C3-O4 | 1.444 |
| O4-C5 | 1.342 |
| C5=O6 | 1.208 |
| C5-N7 | 1.366 |
| N7-C8 | 1.439 |
| C8-C9 | 1.474 |
| C9#N10 | 1.156 |

| angle | value (degrees) |
| --- | --- |
| C1-C2-C3 | 122.7 |
| C2-C3-O4 | 111.4 |
| C3-O4-C5 | 114.7 |
| O4-C5-O6 | 125.4 |
| O4-C5-N7 | 109.9 |
| O6-C5-N7 | 124.6 |
| C5-N7-C8 | 119.2 |
| N7-C8-C9 | 112.9 |
| C8-C9-N10 | 178.2 |

## CC(=O)O[C@@H](CCC(=O)O)S(C)(=O)=O

| bond | length (Å) |
| --- | --- |
| C1-C2 | 1.493 |
| C2=O3 | 1.200 |
| C2-O4 | 1.366 |
| O4-C5 | 1.420 |
| C5-C6 | 1.515 |
| C6-C7 | 1.530 |
| C7-C8 | 1.505 |
| C8=O9 | 1.204 |
| C8-O10 | 1.346 |
| C5-S11 | 1.806 |
| S11-C12 | 1.763 |
| S11=O13 | 1.434 |
| S11=O14 | 1.432 |

| angle | value (degrees) |
| --- | --- |
| C1-C2-O3 | 126.6 |
| C1-C2-O4 | 110.3 |
| O3-C2-O4 | 123.0 |
| C2-O4-C5 | 116.7 |
| O4-C5-C6 | 109.2 |
| O4-C5-S11 | 109.9 |
| C6-C5-S11 | 108.6 |
| C5-C6-C7 | 111.5 |
| C6-C7-C8 | 113.4 |
| C7-C8-O9 | 125.9 |
| C7-C8-O10 | 111.5 |
| O9-C8-O10 | 122.7 |
| C5-S11-C12 | 104.1 |
| C5-S11-O13 | 105.6 |

## COc1ccc(/C=C(/O)CC(N)=O)cc1

| bond | length (Å) |
| --- | --- |
| C1-O2 | 1.414 |
| O2-C3 | 1.361 |
| C3:C4 | 1.395 |
| C4:C5 | 1.384 |
| C5:C6 | 1.402 |
| C6-C7 | 1.471 |
| C7=C8 | 1.340 |
| C8-O9 | 1.358 |
| C8-C10 | 1.506 |
| C10-C11 | 1.516 |
| C11-N12 | 1.349 |
| C11=O13 | 1.224 |
| C6:C14 | 1.394 |
| C14:C15 | 1.393 |
| C15:C3 | 1.392 |

| angle | value (degrees) |
| --- | --- |
| C1-O2-C3 | 116.8 |
| O2-C3-C4 | 115.9 |
| O2-C3-C15 | 124.6 |
| C4-C3-C15 | 119.5 |
| C3-C4-C5 | 120.2 |
| C4-C5-C6 | 121.5 |
| C5-C6-C7 | 122.8 |
| C5-C6-C14 | 117.3 |
| C7-C6-C14 | 119.8 |
| C6-C7-C8 | 126.4 |
| C7-C8-O9 | 119.5 |
| C7-C8-C10 | 125.0 |
| O9-C8-C10 | 115.5 |
| C8-C10-C11 | 111.2 |